Geometry (computed, gas phase, Å, at the energy minimum):

50
C17H27N3O2S
H -2.732 2.015 1.885
H -2.954 0.356 -0.644
H 0.265 -3.760 2.817
C -1.246 -0.210 1.735
H 3.171 2.436 1.007
C -0.997 0.455 0.344
H 1.210 -2.529 -1.356
N -2.669 -0.060 2.069
H -1.377 1.689 -4.278
C 2.265 0.534 1.304
C 2.780 0.457 2.599
H 2.308 0.945 -1.184
N 1.091 -0.547 -0.550
C -3.083 1.132 1.345
H 1.503 2.353 0.455
C 1.607 -0.581 0.788
H -3.145 1.395 -2.674
H -0.745 3.106 -3.457
H 2.750 -1.692 -1.093
C 0.801 -3.958 1.888
C 2.448 1.799 0.500
H 3.297 1.311 3.019
C 2.082 -1.693 2.876
H -3.176 -0.852 1.692
O 2.947 1.561 -0.799
C -0.706 -0.115 -2.137
H 1.798 -4.337 2.115
H 0.256 -4.692 1.303
H -0.319 1.299 0.469
H -0.982 -1.265 1.738
C 1.717 -1.562 -1.407
H -1.788 -0.158 -2.254
N 2.697 -0.617 3.376
H -3.080 3.106 -3.019
S -2.427 2.678 -0.808
H -0.649 0.286 2.501
H 0.111 1.816 -1.630
H 2.034 -2.555 3.525
H -4.165 1.197 1.256
H -0.323 -0.880 -2.813
C -0.383 -0.504 -0.695
C 1.528 -1.723 1.599
C -1.179 2.119 -3.291
O 0.871 -2.794 1.079
H 0.738 1.172 -3.121
H 1.725 -1.218 -2.440
C -2.383 1.044 -0.016
C -2.520 2.283 -2.575
H -0.799 -1.508 -0.515
C -0.173 1.267 -2.528
SMILES: COc1cncc(CO)c1N(C)[C@@H]1CCCCS[C@@H]2CNC[C@@H]12

50
C17H27N3O2S
C 1.165 2.085 1.258
H -3.005 1.765 -2.474
H 2.471 -1.622 0.078
C 0.396 1.739 3.834
C -2.041 1.150 -0.688
H 2.674 3.979 0.087
C -0.092 -2.914 -0.229
C -1.224 0.800 -3.131
H -0.936 -0.991 3.140
H -1.383 2.023 -0.633
C 0.124 -1.661 -1.082
H 0.830 -3.248 0.249
C 0.038 -0.331 -0.336
C -0.773 -3.338 -2.488
C -0.923 -1.854 -2.177
H -2.030 -0.875 0.071
O 1.549 2.237 -0.038
H 0.969 4.203 -0.379
H -0.044 -0.678 4.627
H -0.814 -2.719 0.567
H 0.099 1.628 4.869
H 0.387 0.448 -1.020
N -0.625 -3.935 -1.154
H 2.984 -0.484 1.319
H -1.381 0.321 1.148
S -0.748 -0.871 -3.670
H 1.045 -1.753 2.298
C 2.356 -0.602 0.438
C -1.394 0.012 0.104
C 0.860 0.782 1.687
H -1.478 1.284 -4.074
H -1.923 -1.698 -1.775
H -2.961 1.431 -0.170
C 1.841 3.554 -0.474
H -3.054 0.039 -2.255
C 0.461 0.615 3.011
C -2.404 0.910 -2.157
O 0.980 -1.761 3.263
H 2.115 3.465 -1.520
H -1.647 -3.737 -3.001
H -0.033 -4.750 -1.182
N 0.679 2.975 3.433
H -0.353 1.319 -2.733
H 0.104 -3.489 -3.128
N 0.957 -0.369 0.830
C 0.052 -0.735 3.544
C 1.055 3.139 2.163
H 1.281 4.152 1.864
H 2.695 0.090 -0.337
H 1.096 -1.730 -1.578
SMILES: COc1cncc(CO)c1N(C)[C@@H]1CCCCS[C@H]2CNC[C@@H]21